Computed reaction enthalpies from bond strengths (isolated molecules, 298.15 K, bond dissociation enthalpies in kJ/mol, ±2 kJ/mol):

COC(=O)c1ccc(C(F)(F)F)nn1 + C → COC(C)=O + FC(F)(F)c1cccnn1
Broken: C-C in COC(=O)c1ccc(C(F)(F)F)nn1 424, C-H in C 438
Formed: C-C in COC(C)=O 395, C-H in FC(F)(F)c1cccnn1 460
ΔH = 862 - 855 = 7 kJ/mol

COC(=O)c1ccc(Cc2ccccc2)nn1 + [H][H] → O=C(O)c1ccc(Cc2ccccc2)nn1 + C
Broken: O-C in COC(=O)c1ccc(Cc2ccccc2)nn1 370, H-H in [H][H] 435
Formed: O-H in O=C(O)c1ccc(Cc2ccccc2)nn1 476, C-H in C 438
ΔH = 805 - 914 = -109 kJ/mol

COC(=O)c1ccc(N)nn1 + [H][H] → COC=O + Nc1cccnn1
Broken: C-C in COC(=O)c1ccc(N)nn1 430, H-H in [H][H] 435
Formed: C-H in COC=O 416, C-H in Nc1cccnn1 458
ΔH = 865 - 874 = -9 kJ/mol

COC(=O)c1ccc(NC(C)=O)nn1 + ClCl → COC(=O)c1ccc(NC(=O)CCl)nn1 + Cl
Broken: C-H in COC(=O)c1ccc(NC(C)=O)nn1 410, Cl-Cl in ClCl 242
Formed: C-Cl in COC(=O)c1ccc(NC(=O)CCl)nn1 328, H-Cl in Cl 431
ΔH = 652 - 759 = -107 kJ/mol

COc1ccc(C#N)nn1 + Br → N#Cc1ccc(Br)nn1 + CO
Broken: C-O in COc1ccc(C#N)nn1 449, Br-H in Br 365
Formed: C-Br in N#Cc1ccc(Br)nn1 325, O-H in CO 438
ΔH = 814 - 763 = 51 kJ/mol

COc1ccc(C(=O)O)nn1 + C → COC + O=C(O)c1cccnn1
Broken: O-C in COc1ccc(C(=O)O)nn1 449, C-H in C 438
Formed: O-C in COC 349, C-H in O=C(O)c1cccnn1 461
ΔH = 887 - 810 = 77 kJ/mol